Enthalpies of isomers (computed, gas phase, 298.15 K):

**C9H11NO2 (±0.02 eV)**

isomer: relative enthalpy (eV)
C#CC[C@@H]1C(=O)N[C@H]1CC(C)=O: 0.867
C#C[C@@H]1CCN(C(C)=O)C(=O)C1: 0.000

**C9H7BrN2 (±0.01 eV)**

N#Cc1ccc(C/N=C\Br)cc1: 0.000
N#Cc1ccc(C/N=C/Br)cc1: 0.153

**C4H5NO4S (±0.02 eV)**

CS(=O)(=O)c1coc(O)n1: 0.000
CS(=O)(=O)C=C=C[N+](=O)[O-]: 4.148
O=C1O[C@@H](S)C[C@@H]1[N+](=O)[O-]: 1.751
O=C1O[C@@H]([N+](=O)[O-])C[C@@H]1S: 1.610
NS(=O)(=O)c1coc(O)c1: 0.116
O=[N+]([O-])C1=CCCS1(=O)=O: 3.084

**C10H15NO (±0.01 eV)**

C#C[C@@H]1C[C@H](C(C)=O)NC[C@@H]1C: 0.061
C#C[C@@H]1C[C@H](C(C)=O)NC[C@H]1C: 0.000
C#C[C@@H]1C[C@@H](C(C)=O)NC[C@@H]1C: 0.025
C#C[C@@H]1C[C@@H](C(C)=O)NC[C@H]1C: 0.079

**C12H21N3O2Si (±0.012 eV)**

C[C@@H](c1ncon1)[C@@]1(C=O)CCCN1[Si](C)(C)C: 0.096
C[C@@H](c1ncon1)[C@]1(C=O)CCCN1[Si](C)(C)C: 0.000

**C16H22F2N4OS (±0.015 eV)**

CNc1nncc(C(F)(F)CS[C@@H]2C[C@@]3(C=O)CCCCC[C@H]23)n1: 0.233
CNc1nncc(C(F)(F)CS[C@@H]2C[C@]3(C=O)CCCCC[C@H]23)n1: 0.000
CNc1nncc(C(F)(F)CS[C@@H]2C[C@]3(C=O)CCCCC[C@@H]23)n1: 0.058
CNc1nncc(C(F)(F)CS[C@@H]2C[C@@]3(C=O)CCCCC[C@@H]23)n1: 0.017

**C11H11O2P (±0.03 eV)**

c1ccc(OC[P@@H]c2ccco2)cc1: 1.397
CP(C)c1cc(=O)c2ccccc2o1: 0.000
C#CC[P@@](C)c1ccccc1C(=O)O: 0.996

**C12H24N4O2S (±0.013 eV)**

OCN1CC[C@@H]2N[C@@H](NO)CCNC[C@@H]2[C@@H]2SC[C@H]21: 0.258
OCN1CC[C@@H]2N[C@@H](NO)CCNC[C@H]2[C@@H]2SC[C@@H]21: 0.063
OCN1CC[C@@H]2N[C@@H](NO)CCNC[C@@H]2[C@H]2SC[C@H]21: 0.000
OCN1CC[C@@H]2N[C@@H](NO)CCNC[C@@H]2[C@@H]2SC[C@@H]21: 0.170